A distorted molecule: calculated positions (Å) and forces (meV/Å, ±9); atoms in the order of the SMILES, hydrogens last

CN(C)[C@H]1CCC[C@H]1ON=O

Energy above the relaxed shape: 794 meV

Positions:
C1 2.105 0.425 -1.191
N2 1.356 -0.206 -0.222
C3 2.181 -0.244 1.027
C4 0.127 0.406 0.067
C5 -0.750 0.609 -1.196
C6 -2.220 0.832 -0.713
C7 -2.243 0.362 0.755
C8 -0.855 -0.372 0.923
O9 -1.076 -1.698 0.394
N10 -0.115 -2.638 0.924
O11 -0.201 -3.627 0.452
H12 2.264 1.474 -0.997
H13 1.581 0.319 -2.195
H14 3.059 -0.071 -1.332
H15 3.067 -0.732 0.861
H16 1.654 -0.803 1.835
H17 2.358 0.759 1.413
H18 0.185 1.405 0.563
H19 -0.717 -0.301 -1.809
H20 -0.447 1.446 -1.840
H21 -2.572 1.834 -0.790
H22 -2.879 0.164 -1.285
H23 -2.199 1.249 1.432
H24 -3.025 -0.274 1.043
H25 -0.554 -0.479 1.980

Forces:
C1 100 275 -3700
N2 672 -1787 3496
C3 -3130 252 695
C4 -2445 1106 -970
C5 -491 546 -497
C6 301 -1775 148
C7 3049 1391 360
C8 -1088 -686 877
O9 -300 510 -321
N10 1094 6425 3529
O11 -695 -6556 -3224
H12 241 768 63
H13 638 368 1088
H14 204 -4 170
H15 2186 -1070 -597
H16 252 360 -716
H17 159 318 -71
H18 448 -184 -80
H19 121 184 233
H20 162 -252 283
H21 -122 733 -251
H22 107 451 -21
H23 -242 -672 -383
H24 -1097 -790 285
H25 -123 88 -397